Tautomeric equilibria, computed (isolated molecules, 298.15 K, ±0.7 kcal/mol)

tautomer A	tautomer B	ΔH (A to B) (kcal/mol)	ΔG (A to B) (kcal/mol)
CC(=O)Nc1ccc2c(c1)=NC(=C(C)C)CC=2	CC(=O)Nc1ccc2ccc(C(C)C)nc2c1	-39.2	-37.8
CC(O)=Nc1ccc2ccc(C(C)C)nc2c1	CC(=O)Nc1ccc2ccc(C(C)C)nc2c1	-9.6	-10.1
C=C(O)Nc1ccc2c(c1)=NC(=C(C)C)CC=2	CC(=O)Nc1ccc2ccc(C(C)C)nc2c1	-62.0	-61.2
C=C(O)Nc1ccc2ccc(C(C)C)nc2c1	CC(=O)Nc1ccc2ccc(C(C)C)nc2c1	-23.8	-24.5